Computed acidities (isolated molecules, 298.15 K, ±0.02 eV)

C=CN1CCN(N)CC1

ion formed          atom  deprotonation enthalpy (eV)
C=CN1CCN([NH-])CC1  N     16.781

CS(=O)(=O)CC(O)O

ion formed             atom  deprotonation enthalpy (eV)
CS(=O)(=O)CC([O-])O    O     15.069
[CH2-]S(=O)(=O)CC(O)O  C     15.358
CS(=O)(=O)[CH-]C(O)O   C     15.568

CS(=O)(=O)C=CC1CC1

ion formed               atom  deprotonation enthalpy (eV)
[CH2-]S(=O)(=O)C=CC1CC1  C     15.896

[N-]=[N+]=CC(=O)CN

ion formed              atom  deprotonation enthalpy (eV)
[N-]=[N+]=CC(=O)[CH-]N  C     15.692
[N-]=[N+]=CC(=O)C[NH-]  N     15.974

N#CC(O)CCCl

ion formed      atom  deprotonation enthalpy (eV)
N#CC([O-])CCCl  O     15.125
N#C[C-](O)CCCl  C     15.917